Bonds broken and formed (computed, isolated molecules, 298.15 K, bond dissociation enthalpies in kcal/mol, machine-learned potential, ±0.5 kcal/mol)

CC(CC=O)P(=O)(O)O + CCl (chloromethane) → CC(=O)CC(C)P(=O)(O)O + Cl (hydrogen chloride): ΔH -15.5 kcal/mol
  broken: C-H in CC(CC=O)P(=O)(O)O 91.6, C-Cl in CCl (chloromethane) 83.6
  formed: C-C in CC(=O)CC(C)P(=O)(O)O 87.7, H-Cl in Cl (hydrogen chloride) 103.0

CC(CCN)[N+](=O)[O-] + CCl (chloromethane) → CC(C)[N+](=O)[O-] + NCCCl: ΔH -1.2 kcal/mol
  broken: C-C in CC(CCN)[N+](=O)[O-] 88.4, C-Cl in CCl (chloromethane) 83.6
  formed: C-C in CC(C)[N+](=O)[O-] 87.2, C-Cl in NCCCl 86.0

CC(CCO)C1CC1 + ClCl (chlorine) → OCCl + CC(CCl)C1CC1: ΔH -24.5 kcal/mol
  broken: C-C in CC(CCO)C1CC1 86.5, Cl-Cl in ClCl (chlorine) 57.8
  formed: C-Cl in OCCl 83.2, C-Cl in CC(CCl)C1CC1 85.6